Distorted molecules, calculated positions (Å), displacements from the relaxed shape (Å), forces (eV/Å, ±0.009) and work on the way back, half of force times distance (eV). Atoms in the order of the SMILES, hydrogens last

C=C[C@H](OC/C=C\O)[N+](=O)[O-]

atom x y z dx dy dz Fx Fy Fz work
C1 1.218 1.675 1.905 0.023 -0.072 0.000 8.869 12.430 -0.686 0.345
C2 0.451 0.874 2.287 0.196 0.008 0.063 -12.579 -10.638 3.228 1.174
C3 -0.260 -0.200 1.336 -0.071 0.013 0.049 3.856 -0.899 -1.880 0.189
O4 0.342 -0.213 0.068 -0.093 -0.077 -0.015 1.865 2.797 1.158 0.203
C5 0.230 -1.295 -0.829 -0.060 0.028 -0.100 9.172 -1.461 3.302 0.461
C6 0.836 -1.035 -2.132 0.055 -0.010 -0.030 -0.653 -1.565 1.790 0.037
C7 0.232 -0.197 -2.887 -0.001 -0.123 -0.021 -1.418 7.730 -5.232 0.420
O8 -0.805 0.872 -2.496 -0.014 0.138 0.042 3.597 -2.453 -5.631 0.313
N9 -1.706 0.037 1.119 0.017 0.060 0.010 -0.092 -0.259 -3.576 0.026
O10 -2.154 0.340 -0.086 -0.019 -0.083 -0.137 0.974 -0.646 4.451 0.287
O11 -2.299 -0.361 2.074 0.107 -0.037 0.006 -2.432 0.424 0.877 0.135
H12 1.431 2.637 2.664 -0.056 0.125 0.056 -0.166 -2.686 -1.990 0.219
H13 1.676 1.795 0.964 -0.010 0.077 0.021 0.318 -0.332 -0.940 0.024
H14 -0.240 0.820 3.179 0.010 -0.063 -0.001 1.591 0.628 -0.396 0.012
H15 -0.134 -1.221 1.803 0.002 -0.017 0.055 -0.722 0.987 -0.337 0.018
H16 -0.662 -1.464 -0.718 0.105 0.140 0.022 -9.765 -2.521 -0.729 0.697
H17 0.743 -2.212 -0.291 -0.115 -0.080 -0.024 -0.592 1.388 -1.155 0.008
H18 1.584 -1.691 -2.486 -0.034 -0.113 0.011 0.723 -0.261 -0.391 0.000
H19 0.643 0.258 -3.936 0.046 0.130 -0.074 -1.095 -1.864 2.530 0.240
H20 -0.913 0.608 -1.660 0.126 -0.017 -0.052 -1.450 -0.798 5.608 0.230

Sum of the work: 5.038 eV. Energy above the relaxed shape: 5.043 eV

CC(=O)OCN(C)C(=O)C[Si](C)(C)C

atom x y z dx dy dz Fx Fy Fz work
C1 -0.149 2.074 -4.224 -0.097 0.049 0.003 3.962 -0.882 4.205 0.207
C2 -0.591 1.045 -3.223 0.027 0.004 0.026 -0.461 1.314 -1.321 0.021
O3 -1.719 0.732 -3.115 0.070 -0.070 -0.025 -4.227 -0.721 0.030 0.123
O4 0.290 0.470 -2.515 -0.065 0.027 0.022 4.992 -0.606 1.468 0.154
C5 -0.079 -0.586 -1.536 0.043 -0.061 0.032 -0.115 0.791 -2.567 0.068
N6 0.979 -1.019 -0.764 0.000 -0.014 0.058 0.087 -1.555 -3.330 0.086
C7 1.803 -1.909 -1.567 -0.041 0.069 -0.095 1.325 -2.443 4.337 0.317
C8 1.632 -0.335 0.255 0.137 -0.012 -0.011 -25.633 9.014 -9.488 1.758
O9 2.476 -0.621 0.749 -0.093 0.026 0.008 24.622 -8.300 12.265 1.204
C10 0.671 0.748 1.008 0.013 -0.003 0.109 -0.737 0.346 -5.202 0.289
Si11 -0.500 0.085 2.263 0.015 0.023 0.042 0.329 -0.466 -2.241 0.050
C12 0.431 -0.943 3.340 -0.046 0.076 -0.027 4.049 -2.138 -1.994 0.147
C13 -1.213 1.444 3.066 0.024 -0.076 -0.068 1.635 1.888 2.053 0.122
C14 -1.839 -0.853 1.511 0.046 0.081 0.080 -2.837 -3.808 -3.106 0.344
H15 0.624 1.602 -4.735 -0.107 0.048 0.083 1.279 -0.955 -1.486 0.153
H16 0.458 2.845 -3.703 0.060 -0.009 -0.019 -1.054 0.113 -0.315 0.029
H17 -0.881 2.332 -4.835 -0.036 -0.059 0.034 -3.157 1.539 -2.264 0.027
H18 -0.767 -0.123 -1.000 0.099 -0.069 -0.061 -3.106 1.895 2.762 0.303
H19 -0.664 -1.241 -2.195 -0.074 0.102 -0.083 0.864 -0.949 0.687 0.109
H20 1.220 -2.735 -1.979 -0.001 -0.029 0.008 0.071 0.522 -0.277 0.009
H21 2.449 -2.400 -0.705 0.005 0.072 0.012 -0.659 0.625 -2.186 -0.008
H22 2.435 -1.380 -2.216 -0.075 0.123 -0.023 0.692 0.411 -1.209 -0.013
H23 0.151 1.374 0.099 0.042 0.016 -0.080 0.948 -1.089 2.497 0.089
H24 1.422 1.354 1.421 0.064 -0.049 0.000 0.729 1.180 0.818 0.006
H25 0.987 -1.751 2.617 0.044 0.090 -0.207 -1.892 1.160 1.785 0.174
H26 1.372 -0.498 3.673 0.095 -0.048 -0.170 -0.389 0.425 0.618 0.081
H27 -0.161 -1.329 4.105 -0.005 0.110 -0.045 -0.509 -1.129 1.336 0.091
H28 -1.953 1.249 3.756 -0.033 0.060 -0.161 -1.114 -1.154 2.347 0.205
H29 -0.426 2.068 3.520 0.025 -0.046 -0.085 -0.281 -0.270 0.193 0.006
H30 -1.780 2.105 2.554 0.013 -0.069 0.093 -1.323 2.152 -2.791 0.213
H31 -1.581 -1.862 0.868 -0.092 -0.088 0.011 0.125 2.517 1.244 0.110
H32 -2.574 -1.404 2.178 -0.036 -0.062 -0.027 0.745 1.179 -0.103 0.049
H33 -2.505 -0.278 0.761 -0.001 0.050 -0.006 1.042 -0.603 1.236 0.019

Sum of the work: 6.540 eV. Energy above the relaxed shape: 6.056 eV